# Vibrations of COCCc1cccc(OC(F)(F)F)c1, C10H11F3O2 (calculated, isolated molecules, harmonic)

Frequencies (harmonic, cm-1): 19, 26, 45, 70, 92, 105, 150, 216, 234, 260, 286, 316, 346, 378, 450, 485, 496, 514, 542, 619, 633, 644, 709, 713, 758, 812, 847, 877, 908, 927, 959, 992, 1016, 1024, 1030, 1087, 1109, 1172, 1178, 1180, 1186, 1202, 1207, 1252, 1261, 1275, 1282, 1305, 1324, 1339, 1376, 1418, 1479, 1482, 1482, 1500, 1512, 1525, 1529, 1637, 1659, 2975, 2996, 3013, 3052, 3053, 3102, 3143, 3177, 3200, 3220, 3220
Zero-point energy: 5.431 eV
Entropy at 298.15 K (vibrations below 60 cm^-1 counted as 60): 500.4 J/(mol K)
Rotational constants (GHz): 0.809, 0.410, 0.301